**Reaction energies (computed, isolated molecules, 298.15 K, from a machine-learned potential, ±0.7 kcal/mol)**

reaction	type	reaction enthalpy (kcal/mol)
CSc1cc2cccc(C(C)C)c2[nH]1 + ClCl = CSc1cc2cc(Cl)cc(C(C)C)c2[nH]1 + Cl	chlorination of the aromatic ring	-29.7
CC(=O)OC(N)C(=O)NCC#N + O = CC(=O)OC(N)C(=O)NCC(N)=O	addition of water to the C≡N bond	-21.7
CN(C)c1[nH]ccc1N + ClCl = CN(C)c1[nH]c(Cl)cc1N + Cl	chlorination of the aromatic ring	-27.6
FC(F)C1=CC(S)C1 + Br = FC(F)C1CC(S)C1Br	addition of hydrogen bromide to the C=C bond	-22.2
N#Cc1cc2ccc(C(N)=O)cc2o1 + ClCl = N#Cc1cc2ccc(C(N)=O)c(Cl)c2o1 + Cl	chlorination of the aromatic ring	-24.6
CCc1cc(N(C)C)no1 + O[N+](=O)[O-] = CCc1onc(N(C)C)c1[N+](=O)[O-] + O	nitration of the aromatic ring with nitric acid	-24.6